Computed bonds broken and formed (gas phase, 298.15 K, bond dissociation enthalpies in kJ/mol, ±1.9 kJ/mol):

C#CC1=CCCC1 + hydrogen bromide, Br → BrC1=CCCC1 + acetylene, C#C
Broken: C-C in C#CC1=CCCC1 596.9, Br-H in hydrogen bromide, Br 364.7
Formed: C-Br in BrC1=CCCC1 354.8, C-H in acetylene, C#C 557.2
ΔH = 961.6 - 912.0 = 49.6 kJ/mol